# Calculated isomers (isolated molecules, 298.15 K)

## C11H12N2O3 (±0.3 kcal/mol)

{"isomer": "O=[N+]([O-])c1ccc(C/C(=N\\O)C2CC2)cc1", "delta_h_relative_to_the_lowest_isomer_listed_kcal_per_mol": 0.0}
{"isomer": "O=[N+]([O-])c1ccc(C/C(=N/O)C2CC2)cc1", "delta_h_relative_to_the_lowest_isomer_listed_kcal_per_mol": 0.2}

## C10H16OSSi (±0.6 kcal/mol)

{"isomer": "COc1ccc(S)cc1[Si](C)(C)C", "delta_h_relative_to_the_lowest_isomer_listed_kcal_per_mol": 0.0}
{"isomer": "C[S@](=O)c1cccc([Si](C)(C)C)c1", "delta_h_relative_to_the_lowest_isomer_listed_kcal_per_mol": 8.3}

## C4H9NO4Si (±0.5 kcal/mol)

{"isomer": "CC(=O)O[SiH2]OCC(N)=O", "delta_h_relative_to_the_lowest_isomer_listed_kcal_per_mol": 0.0}
{"isomer": "COC(=O)[SiH2]OCC(N)=O", "delta_h_relative_to_the_lowest_isomer_listed_kcal_per_mol": 43.5}
{"isomer": "O=C(O)CN[C@H]([SiH3])C(=O)O", "delta_h_relative_to_the_lowest_isomer_listed_kcal_per_mol": 62.3}

## C9H18O3Si (±0.2 kcal/mol)

{"isomer": "C[Si](C)(C)/C=C/C(=O)OCCCO", "delta_h_relative_to_the_lowest_isomer_listed_kcal_per_mol": 0.0}
{"isomer": "C[Si](C)(C)/C=C\\C(=O)OCCCO", "delta_h_relative_to_the_lowest_isomer_listed_kcal_per_mol": 1.7}

## C12H10N4O3 (±0.3 kcal/mol)

{"isomer": "O=C(Cc1ccnc(O)c1)c1cncnc1/C=N/O", "delta_h_relative_to_the_lowest_isomer_listed_kcal_per_mol": 0.0}
{"isomer": "O=C(Cc1ccnc(O)c1)c1cncnc1/C=N\\O", "delta_h_relative_to_the_lowest_isomer_listed_kcal_per_mol": 2.3}

## C8H14O3 (±0.2 kcal/mol)

{"isomer": "CC(C)[C@H]1C[C@@H](CO)C(=O)O1", "delta_h_relative_to_the_lowest_isomer_listed_kcal_per_mol": 0.0}
{"isomer": "CC(C)[C@H]1C[C@H](CO)C(=O)O1", "delta_h_relative_to_the_lowest_isomer_listed_kcal_per_mol": 1.1}